**Calculated isomers of C6H12BrNO (isolated molecules, 298.15 K, from a machine-learned potential, ±0.018 eV)**

| isomer | ΔH relative to the lowest isomer listed (eV) |
| --- | --- |
| CCCC(=O)N(C)CBr | 0.000 |
| N[C@](O)(Br)CC1CCC1 | 0.745 |
| CN(/C=C/Br)CCCO | 1.487 |
| CC(C)(C)C/C(Br)=N/O | 1.631 |